Calculated conformers (isolated molecules, atoms numbered as in the SMILES, hydrogens last, ±0.1 kcal/mol)

C[S@](=O)[C@H](Cl)CCc1ccc(Cl)cc1:

conformer	shape	energy above the lowest (kcal/mol)
1	C1-S2-C4-Cl5 -70°; S2-C4-C6-C7 -175°; C4-C6-C7-C8 56°; C6-C7-C8-C9 -107°	0.00
2	C1-S2-C4-Cl5 -70°; S2-C4-C6-C7 -75°; C4-C6-C7-C8 -56°; C6-C7-C8-C9 103°	0.52
3	C1-S2-C4-Cl5 -68°; S2-C4-C6-C7 -172°; C4-C6-C7-C8 179°; C6-C7-C8-C9 92°	1.12

C[S@](=O)[C@@H](Cl)CCc1ccc(Cl)cc1:

conformer	shape	energy above the lowest (kcal/mol)
1	C1-S2-C4-Cl5 -68°; S2-C4-C6-C7 167°; C4-C6-C7-C8 -56°; C6-C7-C8-C9 -68°	0.00
2	C1-S2-C4-Cl5 55°; S2-C4-C6-C7 174°; C4-C6-C7-C8 -57°; C6-C7-C8-C9 -72°	0.31
3	C1-S2-C4-Cl5 -74°; S2-C4-C6-C7 67°; C4-C6-C7-C8 61°; C6-C7-C8-C9 -103°	0.60
4	C1-S2-C4-Cl5 51°; S2-C4-C6-C7 61°; C4-C6-C7-C8 56°; C6-C7-C8-C9 67°	0.97

C#CCCC(=O)OC(=O)CCOC:

conformer	shape	energy above the lowest (kcal/mol)
1	C2-C3-C4-C5 -56°; C3-C4-C5-O6 134°; C4-C5-O7-C8 -53°; C5-O7-C8-O9 -8°; O7-C8-C10-C11 -54°	0.00
2	C2-C3-C4-C5 175°; C3-C4-C5-O6 -56°; C4-C5-O7-C8 -58°; C5-O7-C8-O9 -14°; O7-C8-C10-C11 -54°	1.20
3	C2-C3-C4-C5 -69°; C3-C4-C5-O6 -28°; C4-C5-O7-C8 -174°; C5-O7-C8-O9 -139°; O7-C8-C10-C11 147°	1.54
4	C2-C3-C4-C5 77°; C3-C4-C5-O6 -9°; C4-C5-O7-C8 168°; C5-O7-C8-O9 135°; O7-C8-C10-C11 -49°	1.88
5	C2-C3-C4-C5 179°; C3-C4-C5-O6 0°; C4-C5-O7-C8 -175°; C5-O7-C8-O9 -122°; O7-C8-C10-C11 -137°	2.13

CCC[Si](C)(C)NC(=O)[C@H]1C[C@H](CNc2nnon2)[C@H](NO)C1:

conformer	shape	energy above the lowest (kcal/mol)
1	C1-C2-C3-Si4 -180°; C2-C3-Si4-C5 -172°; C3-Si4-N7-C8 -59°; Si4-N7-C8-O9 1°; N7-C8-C10-C11 -40°; hydrogen bond N14-H···O22 2.25 Å	0.00
2	C1-C2-C3-Si4 -63°; C2-C3-Si4-C5 84°; C3-Si4-N7-C8 -59°; Si4-N7-C8-O9 2°; N7-C8-C10-C11 95°	1.02
3	C1-C2-C3-Si4 63°; C2-C3-Si4-C5 39°; C3-Si4-N7-C8 59°; Si4-N7-C8-O9 0°; N7-C8-C10-C11 100°	2.96
4	C1-C2-C3-Si4 -62°; C2-C3-Si4-C5 -40°; C3-Si4-N7-C8 -60°; Si4-N7-C8-O9 0°; N7-C8-C10-C11 155°	3.05
5	C1-C2-C3-Si4 -64°; C2-C3-Si4-C5 -38°; C3-Si4-N7-C8 60°; Si4-N7-C8-O9 3°; N7-C8-C10-C11 -31°	3.64

CCC[Si](C)(C)NC(=O)[C@H]1C[C@@H](CNc2nnon2)[C@H](NO)C1:

conformer	shape	energy above the lowest (kcal/mol)
1	C1-C2-C3-Si4 -178°; C2-C3-Si4-C5 -167°; C3-Si4-N7-C8 -56°; Si4-N7-C8-O9 -2°; N7-C8-C10-C11 -50°; hydrogen bond N14-H···O22 2.06 Å	0.00
2	C1-C2-C3-Si4 -178°; C2-C3-Si4-C5 -171°; C3-Si4-N7-C8 -55°; Si4-N7-C8-O9 -9°; N7-C8-C10-C11 171°	0.01
3	C1-C2-C3-Si4 63°; C2-C3-Si4-C5 38°; C3-Si4-N7-C8 -61°; Si4-N7-C8-O9 -3°; N7-C8-C10-C11 151°	0.33
4	C1-C2-C3-Si4 180°; C2-C3-Si4-C5 -54°; C3-Si4-N7-C8 -179°; Si4-N7-C8-O9 -3°; N7-C8-C10-C11 161°; hydrogen bond N14-H···O9 1.87 Å	0.44
5	C1-C2-C3-Si4 62°; C2-C3-Si4-C5 43°; C3-Si4-N7-C8 178°; Si4-N7-C8-O9 4°; N7-C8-C10-C11 76°; hydrogen bond N14-H···O22 2.04 Å	1.04

CCC[Si](C)(C)NC(=O)[C@H]1C[C@@H](CNc2nnon2)[C@@H](NO)C1:

conformer	shape	energy above the lowest (kcal/mol)
1	C1-C2-C3-Si4 -65°; C2-C3-Si4-C5 -165°; C3-Si4-N7-C8 177°; Si4-N7-C8-O9 6°; N7-C8-C10-C11 34°; hydrogen bond O22-H···O9 1.89 Å	0.00
2	C1-C2-C3-Si4 -62°; C2-C3-Si4-C5 85°; C3-Si4-N7-C8 -56°; Si4-N7-C8-O9 -2°; N7-C8-C10-C11 175°; hydrogen bond N14-H···O9 2.11 Å	0.88
3	C1-C2-C3-Si4 178°; C2-C3-Si4-C5 -63°; C3-Si4-N7-C8 61°; Si4-N7-C8-O9 -2°; N7-C8-C10-C11 160°; hydrogen bond N14-H···O9 2.12 Å	1.30
4	C1-C2-C3-Si4 -61°; C2-C3-Si4-C5 -151°; C3-Si4-N7-C8 -57°; Si4-N7-C8-O9 -7°; N7-C8-C10-C11 -64°	3.94
5	C1-C2-C3-Si4 -179°; C2-C3-Si4-C5 63°; C3-Si4-N7-C8 -60°; Si4-N7-C8-O9 -2°; N7-C8-C10-C11 147°	4.98